Conformers, computed (gas phase, atoms numbered as in the SMILES, hydrogens last, from a machine-learned potential, ±0.4 kJ/mol)

CNc1ccncc1N(C)C

conformer: shape | relative energy (kJ/mol)
1: C1-N2-C3-C4 16°; C7-C8-N9-C10 -24° | 0.0
2: C1-N2-C3-C4 -129°; C7-C8-N9-C10 14° | 19.8
3: C1-N2-C3-C4 14°; C7-C8-N9-C10 -109° | 24.1

CSc1cnc(OC(C)=O)nc1

1: C1-S2-C3-C4 -178°; N5-C6-O7-C8 90°; C6-O7-C8-C9 179° | 0.0
2: C1-S2-C3-C4 -94°; N5-C6-O7-C8 87°; C6-O7-C8-C9 -179° | 0.6
3: C1-S2-C3-C4 -177°; N5-C6-O7-C8 -44°; C6-O7-C8-C9 -28° | 15.5
4: C1-S2-C3-C4 0°; N5-C6-O7-C8 -132°; C6-O7-C8-C9 22° | 15.5
5: C1-S2-C3-C4 -178°; N5-C6-O7-C8 -138°; C6-O7-C8-C9 27° | 15.6

N#Cc1ccc(C(=O)CC(N)=O)cc1

1: C5-C6-C7-O8 -164°; C6-C7-C9-C10 -87°; C7-C9-C10-N11 -66°; C9-C10-N11-H19 173° | 0.0
2: C5-C6-C7-O8 -164°; C6-C7-C9-C10 -85°; C7-C9-C10-N11 -63°; C9-C10-N11-H19 9° | 0.0
3: C5-C6-C7-O8 171°; C6-C7-C9-C10 -169°; C7-C9-C10-N11 -23°; C9-C10-N11-H19 176°; hydrogen bond N11-H···O8 1.95 Å | 3.7

O=C(CCCO)NCCl

1: O1-C2-C3-C4 82°; C2-C3-C4-C5 -49°; C3-C4-C5-O6 -49°; C4-C5-O6-H16 80°; O1-C2-N7-C8 -11°; hydrogen bond O6-H···O1 2.09 Å | 0.0
2: O1-C2-C3-C4 18°; C2-C3-C4-C5 78°; C3-C4-C5-O6 -50°; C4-C5-O6-H16 -42°; O1-C2-N7-C8 8°; hydrogen bond O6-H···O1 2.17 Å | 2.1
3: O1-C2-C3-C4 -3°; C2-C3-C4-C5 -83°; C3-C4-C5-O6 50°; C4-C5-O6-H16 38°; O1-C2-N7-C8 -169°; hydrogen bond O6-H···O1 2.06 Å | 8.0
4: O1-C2-C3-C4 -7°; C2-C3-C4-C5 -71°; C3-C4-C5-O6 -60°; C4-C5-O6-H16 176°; O1-C2-N7-C8 -166° | 11.3
5: O1-C2-C3-C4 -3°; C2-C3-C4-C5 178°; C3-C4-C5-O6 60°; C4-C5-O6-H16 178°; O1-C2-N7-C8 -167° | 13.5

CSCO/C=C/S(C)(=O)=O

1: C1-S2-C3-O4 68°; S2-C3-O4-C5 76°; C3-O4-C5-C6 -2°; C5-C6-S7-C8 111° | 0.0
2: C1-S2-C3-O4 67°; S2-C3-O4-C5 76°; C3-O4-C5-C6 -2°; C5-C6-S7-C8 -109° | 2.6
3: C1-S2-C3-O4 -66°; S2-C3-O4-C5 -70°; C3-O4-C5-C6 176°; C5-C6-S7-C8 109° | 3.2
4: C1-S2-C3-O4 -65°; S2-C3-O4-C5 -67°; C3-O4-C5-C6 178°; C5-C6-S7-C8 -111° | 4.0
5: C1-S2-C3-O4 -68°; S2-C3-O4-C5 167°; C3-O4-C5-C6 180°; C5-C6-S7-C8 114° | 11.2

CSCO/C=C\S(C)(=O)=O

1: C1-S2-C3-O4 -61°; S2-C3-O4-C5 -65°; C3-O4-C5-C6 158°; C5-C6-S7-C8 65° | 0.0
2: C1-S2-C3-O4 66°; S2-C3-O4-C5 66°; C3-O4-C5-C6 166°; C5-C6-S7-C8 63° | 8.1
3: C1-S2-C3-O4 67°; S2-C3-O4-C5 -168°; C3-O4-C5-C6 157°; C5-C6-S7-C8 64° | 10.1
4: C1-S2-C3-O4 62°; S2-C3-O4-C5 71°; C3-O4-C5-C6 -156°; C5-C6-S7-C8 139° | 12.1